Computed positions (nm) and forces (kJ/mol/nm, ±9), distorted molecules. Atoms in the order of the SMILES, hydrogens last

# C#CCc1cccc(/C=C\S(C)(=O)=O)c1

Energy above the relaxed shape: 183.4 kJ/mol

atom x y z Fx Fy Fz
C1 -0.2390 -0.0302 -0.4235 7857 3261 5741
C2 -0.1480 0.0084 -0.3516 439 -271 -317
C3 -0.0271 0.0529 -0.2707 -3817 2030 1896
C4 0.0121 -0.0344 -0.1563 -1139 -1841 -848
C5 -0.0160 -0.1733 -0.1702 176 700 -250
C6 0.0193 -0.2583 -0.0731 2870 -892 4500
C7 0.0895 -0.2143 0.0513 -2038 3338 -3714
C8 0.1059 -0.0722 0.0651 800 -1445 47
C9 0.1768 -0.0193 0.1867 -2003 -31 -1212
C10 0.1464 0.0859 0.2620 -355 1220 -206
S11 0.0194 0.2138 0.2383 833 -278 1208
C12 -0.1305 0.1200 0.2214 1233 2775 -3969
O13 0.0190 0.2871 0.3650 -199 -783 -1560
O14 0.0426 0.2815 0.1136 -84 171 234
C15 0.0725 0.0130 -0.0434 -319 -745 851
H16 -0.3106 -0.0596 -0.4729 -6633 -2679 -4619
H17 0.0561 0.0691 -0.3269 2026 420 -2062
H18 -0.0548 0.1576 -0.2251 471 -1675 -891
H19 -0.0594 -0.2225 -0.2553 -242 659 -529
H20 0.0193 -0.3661 -0.0777 -637 -106 -550
H21 0.1200 -0.2798 0.1250 498 -1275 1259
H22 0.2513 -0.0819 0.2245 1206 -831 434
H23 0.2088 0.1128 0.3450 41 14 388
H24 -0.2063 0.1963 0.2125 -330 70 -221
H25 -0.1419 0.0688 0.3038 -664 -2785 3997
H26 -0.1181 0.0604 0.1301 -297 122 377
H27 0.0843 0.1173 -0.0308 306 858 17

# ClCOc1ccccc1

Energy above the relaxed shape: 251.7 kJ/mol

atom x y z Fx Fy Fz
Cl1 0.2364 -0.0284 0.2453 767 613 -255
C2 0.0626 -0.0084 0.2551 -2267 -4343 1406
O3 -0.0054 0.0730 0.1700 1500 -168 594
C4 -0.0037 0.0353 0.0384 -3677 5054 399
C5 0.0459 -0.0763 -0.0149 2029 -2119 693
C6 0.0304 -0.0995 -0.1475 -1021 -1728 -5208
C7 -0.0457 -0.0155 -0.2375 1153 1474 8714
C8 -0.1062 0.0964 -0.1712 255 1574 563
C9 -0.0867 0.1361 -0.0303 5926 -12237 -8003
H10 0.0363 0.0155 0.3601 280 222 -844
H11 0.0235 -0.1263 0.2383 783 2902 447
H12 0.1092 -0.1470 0.0421 -640 621 -285
H13 0.0650 -0.1981 -0.2015 -236 1872 1558
H14 -0.0622 -0.0365 -0.3308 -739 -1072 -4825
H15 -0.1622 0.1664 -0.2358 78 -419 463
H16 -0.1256 0.2062 0.0118 -4193 7753 4584

# FC/C=C\C=C\[C@@H]1CO1

Energy above the relaxed shape: 258.2 kJ/mol

atom x y z Fx Fy Fz
F1 0.1876 -0.2870 0.2320 -336 906 -2224
C2 0.1551 -0.2567 0.0899 4686 -3698 334
C3 0.0202 -0.2522 0.0702 -7014 1255 365
C4 -0.0543 -0.1386 0.0380 -237 -1953 17
C5 0.0013 -0.0129 -0.0071 -5477 -1404 385
C6 -0.0771 0.0839 -0.0519 -1819 647 -489
C7 -0.0317 0.2125 -0.0928 9283 -1043 1048
C8 -0.0930 0.3371 -0.0835 2539 4391 1507
O9 -0.0690 0.2801 -0.2033 -2162 -377 -4011
H10 0.1994 -0.1706 0.0494 1109 1359 532
H11 0.2070 -0.3430 0.0285 -959 1270 1367
H12 -0.0492 -0.3332 0.1039 1159 269 -377
H13 -0.1675 -0.1510 0.0368 1604 292 0
H14 0.0975 -0.0093 -0.0136 5500 800 -173
H15 -0.1855 0.0819 -0.0644 -4 -890 478
H16 0.0932 0.2231 -0.0863 -2921 -630 167
H17 -0.1764 0.3242 -0.0324 -4671 186 1191
H18 -0.0415 0.4355 -0.0624 -282 -1380 -117